Rocket cut from germanium, Ge31H42, heated, 1.5 ps at each temperature, calculated

temperature (K)  bonds left from before heating  pieces  outcome
300              100%                            1       holds its shape
700              100%                            1       holds its shape
1100             100%                            1       holds its shape
1600             100%                            1       holds its shape
2200             95%                             1       holds its shape


Stick-man cut from table salt, Na18Cl18

Root-mean-square spreads of the atoms along three axes (Å): as cut 6.7 × 2.9 × 1.4, relaxed 4.6 × 2.0 × 1.9

Energy released: 16.4 eV, ±2%